# Calculated conformers of CCO[C@@H]1C[C@@](O)(Br)[C@]2([C@@H](C)COC)CCNCO[C@H]2[C@H]1OC (gas phase, atoms numbered as in the SMILES, hydrogens last, ±0.1 kcal/mol)

| conformer | shape | ΔE (kcal/mol) |
| --- | --- | --- |
| 1 | C1-C2-O3-C4 -178°; C2-O3-C4-C5 -153°; C5-C6-O7-H32 -5°; C6-C9-C10-C11 -94°; C9-C10-C12-O13 166°; O3 on C4 axial; O7 on C6 axial; Br8 on C6 equatorial; C10 on C9 axial; C15 on C9 equatorial; O19 on C20 equatorial; O22 on C21 axial; hydrogen bond O7-H···O3 1.91 Å | 0.00 |
| 2 | C1-C2-O3-C4 179°; C2-O3-C4-C5 -154°; C5-C6-O7-H32 -3°; C6-C9-C10-C11 170°; C9-C10-C12-O13 -175°; O3 on C4 axial; O7 on C6 axial; Br8 on C6 equatorial; C10 on C9 axial; C15 on C9 equatorial; O19 on C20 equatorial; O22 on C21 axial; hydrogen bond O7-H···O3 1.88 Å | 0.24 |
| 3 | C1-C2-O3-C4 -172°; C2-O3-C4-C5 -67°; C5-C6-O7-H32 -179°; C6-C9-C10-C11 154°; C9-C10-C12-O13 51°; hydrogen bond O7-H···O13 1.78 Å | 1.32 |
| 4 | C1-C2-O3-C4 84°; C2-O3-C4-C5 -148°; C5-C6-O7-H32 -11°; C6-C9-C10-C11 38°; C9-C10-C12-O13 161°; O3 on C4 axial; O7 on C6 axial; Br8 on C6 equatorial; C10 on C9 axial; C15 on C9 equatorial; O19 on C20 equatorial; O22 on C21 axial; hydrogen bond O7-H···O3 1.87 Å | 1.64 |
| 5 | C1-C2-O3-C4 -73°; C2-O3-C4-C5 -127°; C5-C6-O7-H32 -3°; C6-C9-C10-C11 165°; C9-C10-C12-O13 -175°; O3 on C4 axial; O7 on C6 axial; Br8 on C6 equatorial; C10 on C9 axial; C15 on C9 equatorial; O19 on C20 equatorial; O22 on C21 axial; hydrogen bond O7-H···O3 1.91 Å | 1.85 |